## Computed geometry and vibrations (gas phase, Å, at the energy minimum)

### CO/C(=N\O)[C@]1(Br)C[C@H](NN)C[C@H](C(=O)c2nnsn2)[C@H]1C(=O)Cl, C11H14BrClN6O4S

38
CO/C(=N\O)[C@]1(Br)C[C@H](NN)C[C@H](C(=O)c2nnsn2)[C@H]1C(=O)Cl
C -1.466 -1.928 0.732
O -0.810 -2.481 -4.162
S -1.210 2.061 5.288
C -0.357 0.194 1.312
C 0.662 1.270 0.921
N 1.188 4.011 0.015
Br -2.517 0.254 -1.266
C -0.305 0.430 3.859
O 0.676 -1.408 2.770
H 0.290 -3.940 -2.375
H -0.708 2.318 -0.342
H 0.535 -1.451 0.248
N -1.276 -1.626 -3.149
N 1.286 2.855 -0.821
H 0.691 2.056 1.674
H 1.661 0.831 0.848
N -0.274 0.887 6.008
H 0.510 4.671 -0.350
H -1.338 0.656 1.419
H 1.407 -3.269 -3.583
C 0.291 1.868 -0.421
C -0.419 -1.445 -2.224
H 1.971 -3.587 -1.918
H -0.010 1.172 -2.450
C -0.674 -0.392 -1.156
C -0.421 -0.925 0.273
C 1.133 -3.277 -2.534
H 1.282 0.365 -1.558
N -1.065 1.507 3.782
C 0.272 0.775 -1.473
O 0.821 -1.947 -2.086
H 1.125 3.105 -1.791
H 2.091 4.462 0.022
N 0.147 0.072 5.103
Cl -1.423 -3.479 -0.134
H -1.574 -2.520 -4.742
O -2.244 -1.763 1.610
C 0.053 -0.380 2.650

Frequencies (harmonic, cm-1): 20, 22, 35, 38, 56, 66, 83, 96, 108, 116, 123, 136, 148, 152, 169, 186, 203, 209, 230, 261, 266, 282, 283, 297, 304, 329, 331, 360, 389, 405, 434, 454, 468, 485, 536, 548, 557, 585, 596, 653, 659, 710, 757, 784, 787, 800, 825, 827, 865, 884, 891, 916, 952, 974, 978, 1003, 1022, 1045, 1057, 1064, 1094, 1098, 1113, 1154, 1171, 1178, 1189, 1216, 1224, 1226, 1257, 1269, 1290, 1293, 1315, 1327, 1336, 1348, 1366, 1395, 1407, 1407, 1420, 1459, 1483, 1486, 1502, 1505, 1508, 1510, 1673, 1721, 1768, 1829, 2983, 3036, 3039, 3076, 3077, 3091, 3093, 3118, 3171, 3180, 3455, 3471, 3587, 3843
Zero-point energy: 7.475 eV
Entropy at 298.15 K (vibrations below 60 cm^-1 counted as 60): 699.6 J/(mol K)
Rotational constants (GHz): 0.269, 0.120, 0.104

### CO/C(=N\O)[C@]1(Br)C[C@H](NN)C[C@H](C(=O)c2nnsn2)[C@@H]1C(=O)Cl, C11H14BrClN6O4S

38
CO/C(=N\O)[C@]1(Br)C[C@H](NN)C[C@H](C(=O)c2nnsn2)[C@@H]1C(=O)Cl
C 1.098 1.706 1.064
C 0.035 -0.483 1.654
H 2.486 3.522 2.840
O -0.753 -2.289 -2.896
C -0.895 -1.945 -0.166
C 0.023 0.713 0.711
O 2.827 3.011 0.518
C -1.011 -1.530 1.299
N -0.908 -2.640 2.241
H 0.063 -2.438 -0.335
H -0.147 1.227 -1.371
C 1.425 3.302 2.805
N -1.882 1.090 -3.168
H 1.021 -0.945 1.589
C -1.021 -1.167 -2.543
Br -1.668 1.726 0.995
N -2.184 1.832 -4.185
C 0.052 0.337 -0.781
C -1.427 -0.139 -3.559
H -1.979 -0.233 -0.916
C 1.416 -0.190 -1.189
H 0.564 -3.755 2.959
S -1.889 0.969 -5.568
Cl 1.822 0.271 -2.877
C -1.023 -0.738 -1.086
N -1.371 -0.376 -4.857
O 2.147 -0.887 -0.574
H -1.707 -3.251 2.112
N 0.312 -3.362 2.064
H 0.985 3.362 3.794
H -1.678 -2.665 -0.415
N 1.797 2.163 0.099
O 1.201 1.949 2.375
H -0.113 -0.142 2.675
H 0.924 3.995 2.133
H -2.004 -1.104 1.467
H 3.254 3.227 -0.314
H 0.208 -4.123 1.403

Frequencies (harmonic, cm-1): 30, 34, 42, 46, 61, 65, 72, 83, 99, 101, 115, 141, 148, 168, 176, 181, 201, 212, 238, 247, 264, 266, 289, 304, 310, 323, 356, 364, 384, 395, 423, 443, 468, 484, 539, 546, 584, 622, 627, 635, 699, 715, 739, 775, 786, 795, 817, 838, 866, 881, 886, 907, 924, 957, 964, 988, 1007, 1021, 1024, 1090, 1095, 1111, 1144, 1152, 1172, 1179, 1189, 1213, 1217, 1223, 1272, 1274, 1297, 1311, 1314, 1318, 1322, 1348, 1375, 1383, 1394, 1411, 1418, 1468, 1485, 1488, 1499, 1499, 1509, 1511, 1677, 1717, 1768, 1849, 3039, 3040, 3046, 3065, 3073, 3102, 3137, 3139, 3158, 3175, 3469, 3483, 3591, 3836
Zero-point energy: 7.484 eV
Entropy at 298.15 K (vibrations below 60 cm^-1 counted as 60): 702.4 J/(mol K)
Rotational constants (GHz): 0.235, 0.136, 0.123

### C/C(O)=C/Cc1ccccc1, C10H12O

23
C/C(O)=C/Cc1ccccc1
H 1.955 1.785 0.815
H -0.159 2.344 0.058
C 2.091 -1.364 2.056
H 3.561 0.172 1.771
O 0.253 -0.057 -1.992
C -1.062 0.255 -1.814
C 2.522 -0.105 1.662
C 0.750 -1.710 1.905
H -1.812 -1.323 -3.027
H 0.741 0.117 -1.180
C -1.888 -0.238 -2.952
H -2.929 0.041 -2.822
H -1.384 1.793 1.172
H -1.187 -1.081 1.230
C -0.713 1.458 0.379
C -1.545 0.921 -0.757
C 0.271 0.470 0.968
C -0.150 -0.803 1.364
C 1.615 0.804 1.122
H 0.408 -2.691 2.206
H -1.520 0.181 -3.888
H 2.792 -2.075 2.470
H -2.609 1.107 -0.744

Frequencies (harmonic, cm-1): 35, 45, 76, 181, 208, 224, 279, 324, 410, 424, 466, 482, 541, 571, 627, 673, 713, 750, 765, 803, 857, 862, 923, 979, 990, 1003, 1007, 1019, 1049, 1068, 1077, 1103, 1173, 1180, 1199, 1220, 1227, 1313, 1338, 1353, 1366, 1386, 1432, 1481, 1481, 1490, 1499, 1531, 1631, 1652, 1735, 3022, 3045, 3071, 3110, 3148, 3168, 3178, 3188, 3196, 3197, 3208, 3760
Zero-point energy: 5.301 eV
Entropy at 298.15 K (vibrations below 60 cm^-1 counted as 60): 421.9 J/(mol K)
Rotational constants (GHz): 2.276, 0.660, 0.639

### C/C(O)=C\Cc1ccccc1, C10H12O

23
C/C(O)=C\Cc1ccccc1
C -0.208 -0.672 0.750
C 0.458 -0.237 3.437
C 0.228 0.581 1.181
H -0.042 -2.304 3.726
H 0.320 1.385 0.462
H 1.362 -0.923 -1.694
H 2.020 0.469 -3.241
C -0.300 -1.703 1.682
C 0.415 -0.390 -1.672
C -0.601 -0.897 -0.694
C 0.032 -1.490 3.017
H -0.583 2.598 -2.416
O 1.273 1.064 -3.340
H 0.718 -0.068 4.473
C -0.895 1.573 -2.612
H -0.632 -2.682 1.360
H -1.279 1.538 -3.631
H -0.752 -1.968 -0.847
C 0.279 0.664 -2.482
H 0.890 1.778 2.831
H -1.567 -0.425 -0.877
C 0.555 0.800 2.513
H -1.692 1.312 -1.924

Frequencies (harmonic, cm-1): 22, 32, 78, 140, 201, 241, 312, 350, 411, 416, 446, 458, 490, 558, 593, 629, 710, 753, 796, 820, 855, 860, 916, 950, 988, 1004, 1018, 1023, 1050, 1066, 1099, 1109, 1172, 1197, 1200, 1222, 1227, 1276, 1312, 1342, 1368, 1402, 1459, 1480, 1483, 1488, 1501, 1532, 1632, 1652, 1744, 3040, 3050, 3083, 3112, 3126, 3164, 3169, 3174, 3185, 3194, 3206, 3826
Zero-point energy: 5.295 eV
Entropy at 298.15 K (vibrations below 60 cm^-1 counted as 60): 424.9 J/(mol K)
Rotational constants (GHz): 2.728, 0.530, 0.493

### N/C=N/C(=O)CO, C3H6N2O2

13
N/C=N/C(=O)CO
O -0.414 -0.242 -1.621
N 2.482 -0.762 1.075
C -1.838 0.772 -0.026
C -0.554 0.120 -0.467
O -2.748 0.878 -1.084
H 3.325 -1.222 0.799
N 0.383 -0.001 0.562
H -2.301 0.487 -1.845
C 1.483 -0.573 0.209
H 1.657 -0.928 -0.806
H -2.251 0.177 0.793
H 2.368 -0.462 2.027
H -1.592 1.756 0.383

Frequencies (harmonic, cm-1): 23, 115, 174, 198, 299, 332, 412, 417, 501, 576, 663, 747, 930, 1028, 1059, 1074, 1139, 1244, 1249, 1316, 1331, 1394, 1476, 1493, 1618, 1683, 1740, 3028, 3061, 3123, 3611, 3732, 3756
Zero-point energy: 2.761 eV
Entropy at 298.15 K (vibrations below 60 cm^-1 counted as 60): 361.2 J/(mol K)
Rotational constants (GHz): 9.706, 1.301, 1.156

### N/C=N\C(=O)CO, C3H6N2O2

13
N/C=N\C(=O)CO
C -0.416 0.145 -0.175
O -0.023 -0.444 -1.181
H 3.004 -1.346 0.463
C -1.764 0.819 -0.194
N 2.102 -0.976 0.237
H 1.921 -0.163 2.101
C 1.420 -0.278 1.145
H -1.614 1.875 0.042
H -2.364 0.391 0.613
O -2.401 0.665 -1.432
N 0.247 0.273 1.026
H 1.680 -1.109 -0.672
H -1.791 0.148 -1.973

Frequencies (harmonic, cm-1): 71, 124, 209, 308, 362, 407, 418, 467, 551, 599, 759, 788, 923, 1021, 1061, 1065, 1133, 1230, 1250, 1312, 1342, 1426, 1477, 1495, 1544, 1666, 1699, 3032, 3066, 3158, 3515, 3718, 3738
Zero-point energy: 2.786 eV
Entropy at 298.15 K (vibrations below 60 cm^-1 counted as 60): 349.3 J/(mol K)
Rotational constants (GHz): 7.907, 1.596, 1.339